Conformers, calculated (isolated molecules, atoms numbered as in the SMILES, hydrogens last, machine-learned potential, ±0.1 kcal/mol):

**C[Si](C)(C)/C=C/C=C\C=C\O**

conformer,shape,energy above the lowest (kcal/mol)
1,C1-Si2-C5-C6 0°; C5-C6-C7-C8 -180°; C7-C8-C9-C10 179°; C9-C10-O11-H27 -180°,0.00
2,C1-Si2-C5-C6 180°; C5-C6-C7-C8 -180°; C7-C8-C9-C10 180°; C9-C10-O11-H27 0°,0.22
3,C1-Si2-C5-C6 59°; C5-C6-C7-C8 -180°; C7-C8-C9-C10 180°; C9-C10-O11-H27 -179°,1.17
4,C1-Si2-C5-C6 120°; C5-C6-C7-C8 40°; C7-C8-C9-C10 -177°; C9-C10-O11-H27 1°,2.09
5,C1-Si2-C5-C6 -121°; C5-C6-C7-C8 173°; C7-C8-C9-C10 -40°; C9-C10-O11-H27 -2°,2.15

**COC(=O)c1nc(C(=O)O)nnc1[C@](C)(Cl)CO**

conformer,shape,energy above the lowest (kcal/mol)
1,C1-O2-C3-O4 2°; O2-C3-C5-N6 -64°; N6-C7-C8-O9 0°; C7-C8-O10-H22 0°; N12-C13-C14-C15 -105°; hydrogen bond O10-H···N11 2.01 Å; hydrogen bond O18-H···N12 2.13 Å,0.00
2,C1-O2-C3-O4 3°; O2-C3-C5-N6 -63°; N6-C7-C8-O9 -179°; C7-C8-O10-H22 0°; N12-C13-C14-C15 -105°; hydrogen bond O10-H···N6 2.02 Å; hydrogen bond O18-H···N12 2.13 Å,1.18
3,C1-O2-C3-O4 2°; O2-C3-C5-N6 -64°; N6-C7-C8-O9 0°; C7-C8-O10-H22 -180°; N12-C13-C14-C15 -105°; hydrogen bond O18-H···N12 2.11 Å,1.61
4,C1-O2-C3-O4 2°; O2-C3-C5-N6 -64°; N6-C7-C8-O9 0°; C7-C8-O10-H22 -180°; N12-C13-C14-C15 -105°; hydrogen bond O18-H···N12 2.22 Å,3.03
5,C1-O2-C3-O4 2°; O2-C3-C5-N6 -64°; N6-C7-C8-O9 1°; C7-C8-O10-H22 -180°; N12-C13-C14-C15 -102°,3.45

**CP(C)[C@H]1C(=O)N[C@H]1C=O**

conformer,shape,energy above the lowest (kcal/mol)
1,C1-P2-C4-C5 74°; N7-C8-C9-O10 -5°,0.00
2,C1-P2-C4-C5 73°; N7-C8-C9-O10 -162°,0.61
3,C1-P2-C4-C5 71°; N7-C8-C9-O10 -13°,1.27
4,C1-P2-C4-C5 -24°; N7-C8-C9-O10 -144°,1.43